## Conformers, computed (isolated molecules, atoms numbered as in the SMILES, hydrogens last, from a machine-learned potential, ±0.4 kJ/mol)

### C=C[C@H](S)S/C=C\B(O)O

{"conformer": "1", "shape": "C1-C2-C3-S4 -125°; C2-C3-S4-H15 -176°; C2-C3-S5-C6 -69°; C3-S5-C6-C7 -140°; C6-C7-B8-O9 -174°", "relative_energy_kj_per_mol": 0.0}
{"conformer": "2", "shape": "C1-C2-C3-S4 -124°; C2-C3-S4-H15 -173°; C2-C3-S5-C6 -69°; C3-S5-C6-C7 139°; C6-C7-B8-O9 174°", "relative_energy_kj_per_mol": 0.8}
{"conformer": "3", "shape": "C1-C2-C3-S4 -115°; C2-C3-S4-H15 -174°; C2-C3-S5-C6 62°; C3-S5-C6-C7 -138°; C6-C7-B8-O9 8°", "relative_energy_kj_per_mol": 2.0}
{"conformer": "4", "shape": "C1-C2-C3-S4 -119°; C2-C3-S4-H15 -70°; C2-C3-S5-C6 -178°; C3-S5-C6-C7 177°; C6-C7-B8-O9 2°", "relative_energy_kj_per_mol": 21.6}

### C=C[C@H](S)S/C=C/C(=O)O

{"conformer": "1", "shape": "C1-C2-C3-S4 -122°; C2-C3-S4-H15 -59°; C2-C3-S5-C6 -57°; C3-S5-C6-C7 -175°; C6-C7-C8-O9 -1°", "relative_energy_kj_per_mol": 0.0}
{"conformer": "2", "shape": "C1-C2-C3-S4 9°; C2-C3-S4-H15 -173°; C2-C3-S5-C6 62°; C3-S5-C6-C7 180°; C6-C7-C8-O9 0°", "relative_energy_kj_per_mol": 2.1}
{"conformer": "3", "shape": "C1-C2-C3-S4 -123°; C2-C3-S4-H15 -176°; C2-C3-S5-C6 -65°; C3-S5-C6-C7 -173°; C6-C7-C8-O9 178°", "relative_energy_kj_per_mol": 2.3}
{"conformer": "4", "shape": "C1-C2-C3-S4 9°; C2-C3-S4-H15 53°; C2-C3-S5-C6 59°; C3-S5-C6-C7 180°; C6-C7-C8-O9 0°", "relative_energy_kj_per_mol": 2.9}
{"conformer": "5", "shape": "C1-C2-C3-S4 -119°; C2-C3-S4-H15 63°; C2-C3-S5-C6 -170°; C3-S5-C6-C7 -179°; C6-C7-C8-O9 0°", "relative_energy_kj_per_mol": 4.2}

### C=C[C@H](S)S/C=C/C(N)=O

{"conformer": "1", "shape": "C1-C2-C3-S4 -123°; C2-C3-S4-H15 -59°; C2-C3-S5-C6 -57°; C3-S5-C6-C7 -172°; C6-C7-C8-N9 179°", "relative_energy_kj_per_mol": 0.0}
{"conformer": "2", "shape": "C1-C2-C3-S4 -117°; C2-C3-S4-H15 44°; C2-C3-S5-C6 59°; C3-S5-C6-C7 -168°; C6-C7-C8-N9 178°", "relative_energy_kj_per_mol": 4.0}
{"conformer": "3", "shape": "C1-C2-C3-S4 -121°; C2-C3-S4-H15 64°; C2-C3-S5-C6 -171°; C3-S5-C6-C7 -178°; C6-C7-C8-N9 -178°", "relative_energy_kj_per_mol": 4.2}
{"conformer": "4", "shape": "C1-C2-C3-S4 -114°; C2-C3-S4-H15 -170°; C2-C3-S5-C6 63°; C3-S5-C6-C7 -166°; C6-C7-C8-N9 178°", "relative_energy_kj_per_mol": 4.5}
{"conformer": "5", "shape": "C1-C2-C3-S4 2°; C2-C3-S4-H15 -68°; C2-C3-S5-C6 -167°; C3-S5-C6-C7 -176°; C6-C7-C8-N9 -178°", "relative_energy_kj_per_mol": 5.0}

### C=C[C@H](S)S/C=C\C(N)=O

{"conformer": "1", "shape": "C1-C2-C3-S4 -119°; C2-C3-S4-H15 -65°; C2-C3-S5-C6 -58°; C3-S5-C6-C7 -179°; C6-C7-C8-N9 179°", "relative_energy_kj_per_mol": 0.0}
{"conformer": "2", "shape": "C1-C2-C3-S4 -124°; C2-C3-S4-H15 -176°; C2-C3-S5-C6 -67°; C3-S5-C6-C7 -162°; C6-C7-C8-N9 16°", "relative_energy_kj_per_mol": 9.5}
{"conformer": "3", "shape": "C1-C2-C3-S4 4°; C2-C3-S4-H15 -72°; C2-C3-S5-C6 62°; C3-S5-C6-C7 153°; C6-C7-C8-N9 -16°", "relative_energy_kj_per_mol": 11.9}
{"conformer": "4", "shape": "C1-C2-C3-S4 -116°; C2-C3-S4-H15 -173°; C2-C3-S5-C6 63°; C3-S5-C6-C7 -155°; C6-C7-C8-N9 13°", "relative_energy_kj_per_mol": 11.9}
{"conformer": "5", "shape": "C1-C2-C3-S4 2°; C2-C3-S4-H15 -68°; C2-C3-S5-C6 -169°; C3-S5-C6-C7 -173°; C6-C7-C8-N9 21°", "relative_energy_kj_per_mol": 13.5}

### C=C[C@H](S)S/C=C/CC

{"conformer": "1", "shape": "C1-C2-C3-S4 -124°; C2-C3-S4-H14 -172°; C2-C3-S5-C6 -67°; C3-S5-C6-C7 -137°; C6-C7-C8-C9 -124°", "relative_energy_kj_per_mol": 0.0}
{"conformer": "2", "shape": "C1-C2-C3-S4 -125°; C2-C3-S4-H14 -173°; C2-C3-S5-C6 -69°; C3-S5-C6-C7 -136°; C6-C7-C8-C9 115°", "relative_energy_kj_per_mol": 0.1}
{"conformer": "3", "shape": "C1-C2-C3-S4 -125°; C2-C3-S4-H14 -173°; C2-C3-S5-C6 -67°; C3-S5-C6-C7 -136°; C6-C7-C8-C9 -3°", "relative_energy_kj_per_mol": 0.2}
{"conformer": "4", "shape": "C1-C2-C3-S4 -117°; C2-C3-S4-H14 44°; C2-C3-S5-C6 58°; C3-S5-C6-C7 -129°; C6-C7-C8-C9 -119°", "relative_energy_kj_per_mol": 2.3}

### C=C[C@H](S)S/C=C\CC

{"conformer": "1", "shape": "C1-C2-C3-S4 7°; C2-C3-S4-H14 -77°; C2-C3-S5-C6 63°; C3-S5-C6-C7 139°; C6-C7-C8-C9 -133°", "relative_energy_kj_per_mol": 0.0}
{"conformer": "2", "shape": "C1-C2-C3-S4 -122°; C2-C3-S4-H14 -173°; C2-C3-S5-C6 -68°; C3-S5-C6-C7 -176°; C6-C7-C8-C9 -114°", "relative_energy_kj_per_mol": 0.1}
{"conformer": "3", "shape": "C1-C2-C3-S4 -122°; C2-C3-S4-H14 -173°; C2-C3-S5-C6 -68°; C3-S5-C6-C7 -179°; C6-C7-C8-C9 110°", "relative_energy_kj_per_mol": 0.2}
{"conformer": "4", "shape": "C1-C2-C3-S4 7°; C2-C3-S4-H14 -78°; C2-C3-S5-C6 63°; C3-S5-C6-C7 139°; C6-C7-C8-C9 95°", "relative_energy_kj_per_mol": 0.4}
{"conformer": "5", "shape": "C1-C2-C3-S4 -118°; C2-C3-S4-H14 64°; C2-C3-S5-C6 -170°; C3-S5-C6-C7 175°; C6-C7-C8-C9 -111°", "relative_energy_kj_per_mol": 2.5}